Reaction enthalpies from bond strengths, computed (gas phase, 298.15 K, bond dissociation enthalpies in kJ/mol, machine-learned potential, ±2 kJ/mol):

Cc1cncc(C)c1 + N -> CN + Cc1cccnc1
Broken: C-C in Cc1cncc(C)c1 432.9, N-H in N 448.6
Formed: C-N in CN 352.4, C-H in Cc1cccnc1 471.9
ΔH = 881.5 - 824.3 = 57.2 kJ/mol